Distorted molecules: calculated positions (Å), displacements from the relaxed shape (Å), forces (eV/Å, ±0.009) and work on the way back, half of force times distance (eV); atoms in the order of the SMILES, hydrogens last

ClC[C@@H]1O[C@H]1C1CC1

17
positions, displacements, forces, work
Cl -2.739 -0.400 -2.447 0.000 0.000 0.000 -0.008 0.002 -0.009 0.000
C -2.429 -0.918 -0.767 0.000 0.000 0.000 -0.002 0.043 0.003 0.000
C -0.975 -0.763 -0.457 0.000 0.000 0.000 0.084 -0.053 0.038 0.000
O -0.669 -0.736 0.941 0.000 0.000 0.000 -0.444 -0.307 0.077 0.000
C -0.466 0.455 0.165 0.000 0.000 0.000 -0.721 -0.673 0.554 0.000
C 0.931 0.822 0.080 -0.013 -0.079 0.074 0.360 4.326 -4.006 0.321
C 1.827 0.948 1.221 0.000 0.000 0.000 0.297 -0.292 1.293 0.000
C 2.059 -0.090 0.158 0.000 0.000 0.000 0.500 -1.241 0.361 0.000
H -2.750 -1.952 -0.687 0.000 0.000 0.000 0.013 0.000 0.014 0.000
H -3.029 -0.296 -0.108 0.000 0.000 0.000 0.005 -0.009 -0.011 0.000
H -0.291 -1.352 -1.057 0.000 0.000 0.000 0.000 -0.011 -0.014 0.000
H -1.187 1.237 0.385 0.000 0.000 0.000 0.104 0.057 -0.031 0.000
H 1.077 1.685 -0.726 0.000 0.000 0.000 -0.374 -1.790 1.650 0.000
H 1.396 0.603 2.149 0.000 0.000 0.000 0.247 -0.101 0.165 0.000
H 2.531 1.760 1.308 0.000 0.000 0.000 -0.157 0.096 -0.110 0.000
H 1.785 -1.104 0.405 0.000 0.000 0.000 0.249 -0.117 0.152 0.000
H 2.917 0.022 -0.485 0.000 0.000 0.000 -0.151 0.071 -0.126 0.000

Sum of the work: 0.321 eV. Energy above the relaxed shape: 0.336 eV

O=CC[C@@H](COc1ccccc1)C(=O)O

27
positions, displacements, forces, work
O -3.182 1.091 3.098 0.000 0.000 0.000 -0.003 0.002 0.011 0.000
C -2.843 -0.036 2.829 0.000 0.000 0.000 0.004 0.013 -0.023 0.000
C -1.974 -0.385 1.655 0.000 0.000 0.000 0.000 -0.030 -0.003 0.000
C -1.583 0.833 0.842 0.000 0.000 0.000 0.018 0.030 0.033 0.000
C -0.599 0.481 -0.265 0.000 0.000 0.000 -0.001 0.032 -0.028 0.000
O 0.567 -0.015 0.363 0.000 0.000 0.000 -0.019 0.002 0.000 0.000
C 1.592 -0.406 -0.447 0.000 0.000 0.000 0.059 -0.019 -0.016 0.000
C 1.562 -0.338 -1.837 0.000 0.000 0.000 -0.022 0.008 0.022 0.000
C 2.673 -0.768 -2.563 0.000 0.000 0.000 -0.045 0.013 0.045 0.000
C 3.798 -1.260 -1.921 0.000 0.000 0.000 -2.947 1.144 1.969 0.000
C 3.816 -1.322 -0.529 0.000 0.000 0.000 -0.090 0.032 0.024 0.000
C 2.723 -0.899 0.208 0.000 0.000 0.000 -0.025 0.005 -0.005 0.000
C -2.804 1.452 0.201 0.000 0.000 0.000 -0.025 -0.009 -0.007 0.000
O -3.801 0.853 -0.107 0.000 0.000 0.000 0.018 0.008 0.006 0.000
O -2.628 2.761 -0.049 0.000 0.000 0.000 -0.012 0.003 -0.013 0.000
H -3.164 -0.884 3.456 0.000 0.000 0.000 -0.008 -0.011 0.012 0.000
H -1.083 -0.896 2.026 0.000 0.000 0.000 -0.003 0.007 -0.005 0.000
H -2.518 -1.106 1.038 0.000 0.000 0.000 0.003 0.009 0.005 0.000
H -1.125 1.585 1.484 0.000 0.000 0.000 -0.009 -0.018 -0.021 0.000
H -0.363 1.370 -0.857 0.000 0.000 0.000 -0.007 -0.026 0.020 0.000
H -1.029 -0.279 -0.926 0.000 0.000 0.000 0.010 0.001 0.011 0.000
H 0.699 0.042 -2.360 0.000 0.000 0.000 -0.004 0.000 -0.004 0.000
H 2.646 -0.713 -3.642 0.000 0.000 0.000 0.005 -0.001 0.004 0.000
H 4.584 -1.564 -2.448 -0.069 0.027 0.046 3.066 -1.188 -2.052 0.169
H 4.686 -1.702 -0.014 0.000 0.000 0.000 0.022 -0.007 0.002 0.000
H 2.719 -0.939 1.287 0.000 0.000 0.000 -0.002 0.003 0.006 0.000
H -3.439 3.069 -0.475 0.000 0.000 0.000 0.014 -0.003 0.009 0.000

Sum of the work: 0.169 eV. Energy above the relaxed shape: 0.153 eV